Computed forces (eV/Å, ±0.009) and positions (Å), distorted molecules. Atoms in the order of the SMILES, hydrogens last

CP(C)(=O)CC(=O)OCCl:

Energy above the relaxed shape: 3.271 eV

20
forces, positions
C 7.905 -2.289 -14.012 -1.201 -0.997 -1.624
P -1.105 2.059 1.195 0.535 -0.443 -1.597
C -1.338 -1.577 4.723 0.243 1.340 -1.312
O -0.484 -0.525 -0.271 1.507 -0.719 -2.664
C 0.706 0.735 0.152 1.124 -1.165 0.002
C -3.138 0.378 2.028 0.221 -0.795 1.120
O 0.814 -1.677 -1.904 -0.878 -1.120 1.554
O 1.552 3.222 3.289 0.737 0.252 1.736
C -1.922 -0.596 -1.339 0.011 0.864 2.881
Cl 0.950 -0.356 0.234 -1.271 2.013 2.238
H -6.424 0.733 8.380 -1.753 -0.946 -0.910
H 0.694 -0.694 3.464 -1.604 -0.603 -2.761
H -1.384 0.921 0.977 -0.884 -2.057 -1.978
H 1.944 -0.488 -2.197 -0.576 1.449 -0.396
H -0.791 0.926 -2.275 -0.177 1.878 -2.075
H 0.955 0.540 0.090 1.100 1.822 -0.914
H 0.394 0.793 0.100 1.168 -2.266 -0.132
H -1.127 -1.697 -0.840 2.084 -0.579 0.282
H 0.399 -0.991 -0.996 -0.624 0.251 3.526
H 1.403 0.582 -0.800 0.578 1.384 3.625

Bond to hydrogen, length, relaxed length, force on H away from its neighbour:
C1–H11 0.904 1.088 10.583
C1–H12 1.269 1.089 -3.539
C1–H13 1.162 1.089 -1.516
C3–H14 1.234 1.090 -2.965
C3–H15 1.024 1.089 2.507
C3–H16 1.061 1.089 1.051
C5–H17 1.110 1.089 -0.783
C5–H18 1.159 1.087 -1.994
C9–H19 1.093 1.083 -0.264
C9–H20 1.070 1.082 0.470

SCC[C@@H](Br)c1ccc(Cl)cc1:

Energy above the relaxed shape: 0.534 eV

22
forces, positions
S -0.695 0.402 0.758 -2.519 -2.163 2.308
C 0.982 0.385 0.064 -2.788 -1.467 0.686
C -1.452 1.994 -1.316 -1.737 -0.450 0.268
C 1.740 -1.738 1.834 -0.333 -0.872 0.252
Br -0.077 -0.189 -0.122 -0.117 -2.482 -0.877
C -0.017 0.136 1.814 0.680 0.129 -0.203
C -1.940 -1.575 -0.523 1.677 0.570 0.722
C 3.309 0.985 3.154 2.536 1.545 0.350
C -1.010 0.335 -2.464 2.501 2.106 -0.870
Cl 0.308 0.192 0.105 3.593 3.333 -1.365
C -0.793 -0.159 -0.254 1.534 1.689 -1.785
C 2.380 1.242 0.645 0.577 0.716 -1.440
H 0.908 -0.877 -0.237 -1.613 -3.009 1.932
H -0.132 -0.578 -0.327 -2.854 -2.234 -0.055
H -0.917 0.503 -0.125 -3.727 -0.983 0.771
H 0.182 -0.401 1.179 -2.004 -0.080 -0.778
H -0.031 -0.621 -0.294 -1.787 0.457 0.918
H -0.285 0.754 -1.483 -0.056 -1.288 1.287
H 0.027 0.139 -0.243 1.724 0.110 1.707
H -1.574 -0.587 -1.149 3.376 1.885 1.068
H 0.270 0.143 0.038 1.454 2.129 -2.769
H -1.185 -0.487 -1.055 -0.119 0.412 -2.147

Bond to hydrogen, length, relaxed length, force on H away from its neighbour:
S1–H13 1.295 1.337 1.277
C2–H14 1.069 1.086 0.650
C2–H15 1.060 1.089 1.032
C3–H16 1.141 1.092 -1.253
C3–H17 1.117 1.093 -0.674
C4–H18 1.149 1.087 -1.677
C7–H19 1.088 1.082 -0.278
C8–H20 1.156 1.080 -2.030
C11–H21 1.081 1.080 0.004
C12–H22 1.038 1.081 1.656

NCc1cc(CCO)n[nH]1:

Energy above the relaxed shape: 0.299 eV

21
forces, positions
N 0.705 1.675 1.368 -3.426 0.513 0.843
C -1.042 -1.490 -0.174 -2.183 0.721 1.687
C 0.225 -0.051 2.770 -0.992 0.462 0.827
C 0.013 -0.065 -0.757 0.298 0.071 1.149
C -0.533 0.084 2.709 0.973 0.046 -0.121
C 0.375 -1.150 -0.606 2.380 -0.280 -0.368
C 0.440 -0.472 0.658 2.530 -1.166 -1.616
O -0.584 0.595 -0.338 2.214 -0.510 -2.804
N -1.665 0.936 -1.728 0.158 0.396 -1.061
N 1.658 -0.455 -2.354 -1.047 0.690 -0.452
H -0.219 -1.137 -0.090 -3.564 -0.452 0.688
H 0.361 -0.351 -0.457 -4.219 0.870 1.387
H -0.044 0.537 -0.856 -2.140 0.072 2.606
H 0.097 0.696 0.196 -2.215 1.738 2.013
H -0.094 -0.010 -0.034 0.703 -0.170 2.118
H 0.407 0.892 -0.315 2.969 0.598 -0.483
H -0.144 -0.253 0.159 2.813 -0.787 0.490
H -0.206 0.192 -0.083 3.567 -1.519 -1.691
H -0.014 0.038 0.095 1.906 -2.060 -1.494
H 0.519 -0.224 -0.075 1.328 -0.116 -2.675
H -0.254 0.013 -0.090 -1.840 0.947 -1.000

Bond to hydrogen, length, relaxed length, force on H away from its neighbour:
N1–H11 0.987 1.012 1.156
N1–H12 1.026 1.011 -0.644
C2–H13 1.126 1.093 -1.010
C2–H14 1.068 1.090 0.719
C4–H15 1.078 1.077 -0.064
C6–H16 1.063 1.091 0.996
C6–H17 1.087 1.092 0.186
C7–H18 1.098 1.089 -0.251
C7–H19 1.097 1.095 -0.012
O8–H20 0.978 0.966 -0.570
N10–H21 0.998 1.005 0.255